Computed conformers of C#CC[P@](C)c1nnc(N)c(F)n1 (gas phase, atoms numbered as in the SMILES, hydrogens last, ±0.4 kJ/mol):

conformer	shape	ΔE (kJ/mol)
1	C2-C3-P4-C5 46°; C3-P4-C6-N7 -49°; N8-C9-N10-H20 -157°	0.00
2	C2-C3-P4-C5 -67°; C3-P4-C6-N7 -26°; N8-C9-N10-H20 -17°	2.40
3	C2-C3-P4-C5 166°; C3-P4-C6-N7 -134°; N8-C9-N10-H20 159°	9.12
4	C2-C3-P4-C5 -177°; C3-P4-C6-N7 -8°; N8-C9-N10-H20 -158°	9.64
5	C2-C3-P4-C5 168°; C3-P4-C6-N7 49°; N8-C9-N10-H20 15°	10.93